## Electron affinities of radicals (computed, isolated molecules, 298.15 K, ±2 kJ/mol)

radical                      anion                         electron affinity (kJ/mol)
C=CC1CC[C](C#N)C1            C=CC1CC[C-](C#N)C1            116
SC1C[N]CCO1                  SC1C[N-]CCO1                  123
CC(=O)[CH]NC(=O)c1ccccc1     CC(=O)[CH-]NC(=O)c1ccccc1     189
[CH2]C(=O)c1cc(C=C)cc(SC)c1  C=Cc1cc(SC)cc(C([CH2-])=O)c1  215
[CH2]C(=O)ONc1nccnn1         [CH2-]C(=O)ONc1nccnn1         233
[CH2]C(=O)CNC(=O)c1ccccc1    [CH2-]C(=O)CNC(=O)c1ccccc1    236
[S]C1CNCCO1                  [S-]C1CNCCO1                  237
CC(=O)O[N]c1nccnn1           CC(=O)O[N-]c1nccnn1           284
CC(=O)C[N]C(=O)c1ccccc1      CC(=O)C[N-]C(=O)c1ccccc1      319